Conformers (computed, isolated molecules, atoms numbered as in the SMILES, hydrogens last, ±0.1 kcal/mol)

CP(C)C[P@@H]S(C)(=O)=O:

conformer  shape                                                  relative energy (kcal/mol)
1          C1-P2-C4-P5 80°; P2-C4-P5-S6 84°; C4-P5-S6-C7 -96°     0.00
2          C1-P2-C4-P5 -75°; P2-C4-P5-S6 -170°; C4-P5-S6-C7 179°  1.07
3          C1-P2-C4-P5 -77°; P2-C4-P5-S6 -157°; C4-P5-S6-C7 -93°  1.18
4          C1-P2-C4-P5 -173°; P2-C4-P5-S6 -90°; C4-P5-S6-C7 65°   1.25
5          C1-P2-C4-P5 -57°; P2-C4-P5-S6 -176°; C4-P5-S6-C7 180°  1.46

CP(C)C[P@@H]c1ccc([N+](=O)[O-])cc1:

conformer  shape                                                                      relative energy (kcal/mol)
1          C1-P2-C4-P5 -167°; P2-C4-P5-C6 -50°; C4-P5-C6-C7 94°; C8-C9-N10-O11 -178°  0.00
2          C1-P2-C4-P5 -79°; P2-C4-P5-C6 -61°; C4-P5-C6-C7 104°; C8-C9-N10-O11 1°     0.60
3          C1-P2-C4-P5 178°; P2-C4-P5-C6 81°; C4-P5-C6-C7 89°; C8-C9-N10-O11 0°       0.64
4          C1-P2-C4-P5 177°; P2-C4-P5-C6 89°; C4-P5-C6-C7 -70°; C8-C9-N10-O11 -179°   0.72
5          C1-P2-C4-P5 -73°; P2-C4-P5-C6 -168°; C4-P5-C6-C7 97°; C8-C9-N10-O11 0°     0.86